## Calculated heats of reaction (gas phase, 298.15 K, from a machine-learned potential, ±3 kJ/mol)

| reaction | ΔH (kJ/mol) | ΔG (kJ/mol) |
| --- | --- | --- |
| CC(C)CC(C)CO + chlorine, ClCl → CC(C)C(Cl)C(C)CO + hydrogen chloride, Cl | -133 | -129 |
| C=CCSc1nnco1 + 1,3-butadiene, C=CC=C → C1=CCC(CSc2nnco2)CC1 | -171 | -108 |
| CSSCc1ccco1 + chlorine, ClCl → ClCSSCc1ccco1 + hydrogen chloride, Cl | -111 | -108 |
| CP(C)C1CCC1S + hydrogen, [H][H] → CCC(S)CP(C)C | -137 | -105 |